Vibrations, calculated (isolated molecules, harmonic)

**CC(=O)NCSc1nc(F)nc(SC/C=N\O)n1, C8H10FN5O2S2**

Harmonic vibrations (cm^-1): 30, 44, 52, 74, 104, 116, 116, 153, 157, 162, 173, 189, 207, 242, 252, 271, 330, 344, 398, 404, 468, 483, 504, 573, 578, 595, 606, 650, 660, 704, 714, 723, 776, 801, 818, 821, 850, 865, 918, 926, 953, 991, 1015, 1036, 1062, 1070, 1175, 1190, 1204, 1246, 1282, 1299, 1315, 1337, 1344, 1377, 1431, 1440, 1443, 1462, 1465, 1489, 1497, 1521, 1554, 1589, 1700, 1732, 3050, 3067, 3092, 3121, 3154, 3156, 3178, 3185, 3492, 3539
Zero-point energy: 521.0 kJ/mol
Entropy at 298.15 K (vibrations below 60 cm^-1 counted as 60): 568.4 J/(mol K)
Rotational constants (GHz): 0.439, 0.276, 0.185

**CC(=O)NC[Si](C)(C)[C@@](NN)(NCC(C)C)[C@@H]1C[C@@H]1C[C@H](O)F, C15H33FN4O2Si**

Harmonic vibrations (cm^-1): 26, 28, 35, 39, 46, 54, 63, 73, 77, 95, 97, 115, 124, 131, 144, 160, 166, 182, 190, 199, 202, 206, 216, 218, 228, 246, 256, 274, 289, 295, 300, 317, 334, 353, 378, 388, 418, 430, 437, 453, 464, 467, 501, 530, 573, 609, 626, 627, 654, 697, 705, 714, 736, 741, 768, 806, 823, 837, 846, 855, 860, 865, 901, 918, 931, 934, 938, 946, 971, 980, 987, 994, 1006, 1009, 1051, 1061, 1065, 1092, 1110, 1123, 1130, 1141, 1152, 1155, 1163, 1189, 1202, 1207, 1219, 1234, 1260, 1262, 1273, 1276, 1279, 1284, 1303, 1306, 1321, 1332, 1363, 1375, 1387, 1396, 1398, 1406, 1408, 1421, 1440, 1450, 1458, 1464, 1466, 1470, 1473, 1481, 1481, 1493, 1494, 1495, 1498, 1501, 1510, 1510, 1516, 1520, 1559, 1666, 1725, 2913, 2999, 3026, 3028, 3028, 3031, 3038, 3045, 3054, 3055, 3093, 3096, 3100, 3108, 3111, 3112, 3115, 3120, 3129, 3130, 3134, 3137, 3139, 3142, 3143, 3164, 3226, 3432, 3444, 3523, 3568, 3648, 3820
Zero-point energy: 1279.8 kJ/mol
Entropy at 298.15 K (vibrations below 60 cm^-1 counted as 60): 785.8 J/(mol K)
Rotational constants (GHz): 0.287, 0.161, 0.119

**CC(=O)NC[Si](C)(C)[C@@H](NO)[C@@H](C)OB(O)c1nnc(C(N)=O)s1, C11H22BN5O5SSi**

Harmonic vibrations (cm^-1): 11, 14, 23, 25, 42, 47, 53, 60, 69, 73, 80, 92, 105, 133, 146, 149, 157, 160, 168, 189, 205, 207, 214, 223, 233, 240, 247, 269, 288, 290, 294, 314, 346, 387, 394, 398, 437, 462, 482, 491, 505, 595, 602, 618, 630, 636, 638, 641, 656, 685, 688, 690, 695, 703, 738, 749, 769, 787, 816, 822, 829, 850, 866, 883, 933, 942, 1001, 1006, 1039, 1049, 1058, 1075, 1095, 1099, 1105, 1112, 1126, 1163, 1172, 1215, 1253, 1278, 1280, 1295, 1307, 1316, 1334, 1359, 1386, 1391, 1394, 1406, 1413, 1444, 1448, 1453, 1464, 1470, 1474, 1479, 1487, 1494, 1495, 1498, 1506, 1513, 1555, 1616, 1734, 1767, 3007, 3023, 3026, 3043, 3045, 3055, 3056, 3095, 3103, 3108, 3122, 3122, 3129, 3138, 3144, 3148, 3512, 3596, 3666, 3741, 3808, 3826
Zero-point energy: 941.0 kJ/mol
Entropy at 298.15 K (vibrations below 60 cm^-1 counted as 60): 793.9 J/(mol K)
Rotational constants (GHz): 0.338, 0.094, 0.086

**CC(=O)NC[Si](C)(C)[C@@H](NO)[C@H](C)OB(O)c1nnc(C(N)=O)s1, C11H22BN5O5SSi**

Harmonic vibrations (cm^-1): 17, 22, 28, 41, 57, 59, 71, 78, 81, 96, 103, 108, 127, 138, 140, 149, 155, 164, 177, 180, 186, 210, 218, 227, 238, 247, 252, 271, 281, 288, 305, 322, 346, 383, 405, 418, 444, 489, 503, 530, 544, 564, 598, 603, 635, 643, 647, 667, 687, 693, 699, 703, 720, 724, 738, 770, 788, 806, 821, 848, 861, 874, 902, 924, 941, 960, 1018, 1019, 1045, 1066, 1087, 1090, 1098, 1110, 1137, 1166, 1170, 1179, 1221, 1226, 1235, 1260, 1296, 1301, 1316, 1322, 1356, 1361, 1379, 1393, 1399, 1410, 1423, 1443, 1456, 1462, 1465, 1470, 1471, 1483, 1486, 1488, 1490, 1497, 1500, 1509, 1552, 1615, 1736, 1767, 2991, 2999, 3026, 3030, 3036, 3044, 3055, 3055, 3103, 3109, 3115, 3120, 3136, 3137, 3144, 3154, 3368, 3473, 3594, 3596, 3742, 3814
Zero-point energy: 943.4 kJ/mol
Entropy at 298.15 K (vibrations below 60 cm^-1 counted as 60): 776.8 J/(mol K)
Rotational constants (GHz): 0.278, 0.132, 0.104

**CC(=O)NC[Si](C)(C)[C@@H]1C[C@@H]2C[C@@H](O)CC[C@@H]2Cc2cnoc21, C17H28N2O3Si**

Harmonic vibrations (cm^-1): 17, 31, 48, 53, 59, 76, 82, 85, 107, 120, 139, 153, 158, 163, 182, 187, 206, 222, 248, 255, 269, 285, 293, 296, 303, 327, 347, 354, 365, 434, 454, 467, 490, 510, 515, 569, 583, 606, 633, 642, 662, 680, 693, 705, 707, 722, 747, 757, 782, 804, 819, 832, 857, 867, 880, 904, 906, 916, 934, 938, 953, 956, 975, 1007, 1010, 1043, 1051, 1060, 1076, 1100, 1106, 1108, 1112, 1125, 1141, 1154, 1187, 1206, 1222, 1223, 1245, 1252, 1256, 1271, 1284, 1288, 1290, 1293, 1302, 1312, 1318, 1338, 1341, 1347, 1359, 1367, 1382, 1396, 1406, 1408, 1412, 1428, 1434, 1450, 1457, 1459, 1468, 1471, 1481, 1486, 1488, 1494, 1495, 1504, 1511, 1514, 1561, 1662, 1726, 2972, 3004, 3014, 3017, 3023, 3025, 3026, 3026, 3027, 3034, 3039, 3040, 3054, 3064, 3073, 3075, 3081, 3084, 3096, 3106, 3109, 3112, 3122, 3137, 3146, 3236, 3641, 3838
Zero-point energy: 1145.0 kJ/mol
Entropy at 298.15 K (vibrations below 60 cm^-1 counted as 60): 695.4 J/(mol K)
Rotational constants (GHz): 0.437, 0.145, 0.129

**CC(=O)NC[Si](C)(C)[C@@H]1C[C@@H]2C[C@@H](O)CC[C@H]2Cc2cnoc21, C17H28N2O3Si**

Harmonic vibrations (cm^-1): 17, 29, 46, 55, 60, 73, 76, 87, 96, 118, 136, 146, 163, 167, 185, 189, 209, 216, 220, 256, 267, 280, 289, 304, 322, 334, 352, 358, 398, 419, 455, 479, 500, 504, 511, 566, 600, 614, 635, 647, 661, 680, 697, 706, 714, 722, 740, 771, 792, 816, 828, 834, 844, 857, 868, 896, 905, 910, 920, 940, 951, 958, 959, 1011, 1015, 1033, 1051, 1060, 1078, 1093, 1103, 1110, 1117, 1131, 1137, 1152, 1169, 1192, 1217, 1231, 1246, 1254, 1259, 1268, 1282, 1287, 1289, 1293, 1297, 1312, 1324, 1329, 1346, 1358, 1364, 1385, 1389, 1393, 1400, 1407, 1408, 1431, 1434, 1440, 1456, 1458, 1468, 1471, 1478, 1482, 1487, 1490, 1495, 1499, 1506, 1514, 1561, 1664, 1728, 2980, 3000, 3013, 3016, 3020, 3027, 3028, 3030, 3031, 3035, 3039, 3039, 3053, 3053, 3068, 3077, 3080, 3095, 3096, 3108, 3109, 3113, 3122, 3140, 3141, 3236, 3644, 3840
Zero-point energy: 1145.0 kJ/mol
Entropy at 298.15 K (vibrations below 60 cm^-1 counted as 60): 696.4 J/(mol K)
Rotational constants (GHz): 0.460, 0.147, 0.130